**Conformers of CC(C)(C)OCC(=O)Nc1ncon1 (computed, isolated molecules, atoms numbered as in the SMILES, hydrogens last, machine-learned potential, ±0.1 kcal/mol)**

conformer: shape, ΔE (kcal/mol)
1: C1-C2-O5-C6 -62°; C2-O5-C6-C7 -180°; O5-C6-C7-O8 179°; C6-C7-N9-C10 180°; C7-N9-C10-N11 -180°, 0.00
2: C1-C2-O5-C6 69°; C2-O5-C6-C7 -167°; O5-C6-C7-O8 -176°; C6-C7-N9-C10 179°; C7-N9-C10-N11 -178°, 0.03
3: C1-C2-O5-C6 -173°; C2-O5-C6-C7 101°; O5-C6-C7-O8 -166°; C6-C7-N9-C10 180°; C7-N9-C10-N11 178°, 0.39
4: C1-C2-O5-C6 62°; C2-O5-C6-C7 180°; O5-C6-C7-O8 -179°; C6-C7-N9-C10 180°; C7-N9-C10-N11 -1°; hydrogen bond N9-H···O5 2.02 Å, 1.47